Computed electron affinities of radicals (isolated molecules, 298.15 K, ±0.5 kcal/mol):

radical: anion; electron affinity (kcal/mol)
COCOC(=O)NC[NH]: COCOC(=O)NC[NH-]; 36.2
C=CC=CC(=O)[C](F)F: C=CC=CC(=O)[C-](F)F; 47.7
NCCC([O])CO: NCCC([O-])CO; 59.5
NCCC(O)C[O]: NCCC(O)C[O-]; 59.6
N#C[CH]CS(=O)(=O)O: N#C[CH-]CS(=O)(=O)O; 61.9
N#CC[CH]S(=O)(=O)O: N#CC[CH-]S(=O)(=O)O; 63.6
COCOC(=O)[N]CN: COCOC(=O)[N-]CN; 68.5
N#CCCS([O])(=O)=O: N#CCCS(=O)(=O)[O-]; 116.9